Calculated geometry of C/C=C\C(=O)OCF, C5H7FO2 (isolated molecules, Å, at the energy minimum)

Rotational constants (GHz): 5.634, 1.013, 0.927

15
C/C=C\C(=O)OCF C5H7FO2
H 1.4057 -0.5639 -2.6013
F 3.0761 -0.2675 -1.5559
O 0.1732 0.6742 -1.0888
O 1.2546 -1.2649 -0.6778
C -0.3110 -0.6015 0.8973
C -1.2164 0.1694 1.5134
C -1.7563 1.4914 1.0852
H -1.5545 2.2324 1.8600
H -2.8412 1.4280 0.9904
C 2.0001 -1.0606 -1.8411
H 2.3647 -2.0353 -2.1465
H -1.3324 1.8272 0.1473
H -1.6050 -0.2141 2.4506
H -0.0104 -1.5376 1.3438
C 0.3528 -0.2770 -0.3764